Calculated bond lengths and angles (isolated molecules, atoms numbered as in the SMILES, hydrogens last)

C=C[C@H](OC/C=C\S)c1ccco1:

| bond | length (Å) |
| --- | --- |
| C1=C2 | 1.330 |
| C2-C3 | 1.500 |
| C3-O4 | 1.417 |
| O4-C5 | 1.425 |
| C5-C6 | 1.493 |
| C6=C7 | 1.337 |
| C7-S8 | 1.750 |
| C3-C9 | 1.497 |
| C9:C10 | 1.359 |
| C10:C11 | 1.431 |
| C11:C12 | 1.355 |
| C12:O13 | 1.359 |
| O13:C9 | 1.365 |

| angle | value (degrees) |
| --- | --- |
| C1-C2-C3 | 124.4 |
| C2-C3-O4 | 108.5 |
| C2-C3-C9 | 110.3 |
| O4-C3-C9 | 112.0 |
| C3-O4-C5 | 113.1 |
| O4-C5-C6 | 108.7 |
| C5-C6-C7 | 123.3 |
| C6-C7-S8 | 127.1 |
| C3-C9-C10 | 132.7 |
| C3-C9-O13 | 117.1 |
| C10-C9-O13 | 110.0 |
| C9-C10-C11 | 106.4 |
| C10-C11-C12 | 106.0 |
| C11-C12-O13 | 110.7 |

C=C[C@H](OC/C=C\S)c1cccs1:

| bond | length (Å) |
| --- | --- |
| C1=C2 | 1.330 |
| C2-C3 | 1.501 |
| C3-O4 | 1.414 |
| O4-C5 | 1.423 |
| C5-C6 | 1.495 |
| C6=C7 | 1.338 |
| C7-S8 | 1.752 |
| C3-C9 | 1.505 |
| C9:C10 | 1.368 |
| C10:C11 | 1.423 |
| C11:C12 | 1.365 |
| C12:S13 | 1.713 |
| S13:C9 | 1.720 |

| angle | value (degrees) |
| --- | --- |
| C1-C2-C3 | 124.7 |
| C2-C3-O4 | 108.6 |
| C2-C3-C9 | 111.2 |
| O4-C3-C9 | 111.7 |
| C3-O4-C5 | 113.4 |
| O4-C5-C6 | 111.9 |
| C5-C6-C7 | 127.6 |
| C6-C7-S8 | 130.5 |
| C3-C9-C10 | 128.0 |
| C3-C9-S13 | 120.9 |
| C10-C9-S13 | 111.1 |
| C9-C10-C11 | 112.9 |
| C10-C11-C12 | 112.1 |
| C11-C12-S13 | 111.9 |

C=C[C@H](OC/C=C/SC)C(C)=O:

| bond | length (Å) |
| --- | --- |
| C1=C2 | 1.331 |
| C2-C3 | 1.502 |
| C3-O4 | 1.407 |
| O4-C5 | 1.429 |
| C5-C6 | 1.494 |
| C6=C7 | 1.336 |
| C7-S8 | 1.744 |
| S8-C9 | 1.805 |
| C3-C10 | 1.538 |
| C10-C11 | 1.505 |
| C10=O12 | 1.212 |

| angle | value (degrees) |
| --- | --- |
| C1-C2-C3 | 124.2 |
| C2-C3-O4 | 109.6 |
| C2-C3-C10 | 106.2 |
| O4-C3-C10 | 114.5 |
| C3-O4-C5 | 113.1 |
| O4-C5-C6 | 111.7 |
| C5-C6-C7 | 122.1 |
| C6-C7-S8 | 124.0 |
| C7-S8-C9 | 99.0 |
| C3-C10-C11 | 118.2 |
| C3-C10-O12 | 119.4 |
| C11-C10-O12 | 122.3 |

C=C[C@H](OC/C=C\SC)C(C)=O:

| bond | length (Å) |
| --- | --- |
| C1=C2 | 1.331 |
| C2-C3 | 1.502 |
| C3-O4 | 1.412 |
| O4-C5 | 1.427 |
| C5-C6 | 1.497 |
| C6=C7 | 1.338 |
| C7-S8 | 1.751 |
| S8-C9 | 1.805 |
| C3-C10 | 1.533 |
| C10-C11 | 1.502 |
| C10=O12 | 1.212 |

| angle | value (degrees) |
| --- | --- |
| C1-C2-C3 | 124.2 |
| C2-C3-O4 | 110.0 |
| C2-C3-C10 | 106.9 |
| O4-C3-C10 | 112.9 |
| C3-O4-C5 | 112.6 |
| O4-C5-C6 | 111.9 |
| C5-C6-C7 | 125.3 |
| C6-C7-S8 | 125.3 |
| C7-S8-C9 | 98.6 |
| C3-C10-C11 | 117.1 |
| C3-C10-O12 | 119.8 |
| C11-C10-O12 | 123.0 |

C=C[C@H](OC/C=C/SC)[Si](C)(C)C:

| bond | length (Å) |
| --- | --- |
| C1=C2 | 1.334 |
| C2-C3 | 1.496 |
| C3-O4 | 1.427 |
| O4-C5 | 1.424 |
| C5-C6 | 1.495 |
| C6=C7 | 1.336 |
| C7-S8 | 1.748 |
| S8-C9 | 1.802 |
| C3-Si10 | 1.903 |
| Si10-C11 | 1.862 |
| Si10-C12 | 1.869 |
| Si10-C13 | 1.865 |

| angle | value (degrees) |
| --- | --- |
| C1-C2-C3 | 125.0 |
| C2-C3-O4 | 112.8 |
| C2-C3-Si10 | 112.6 |
| O4-C3-Si10 | 105.3 |
| C3-O4-C5 | 113.2 |
| O4-C5-C6 | 111.6 |
| C5-C6-C7 | 122.8 |
| C6-C7-S8 | 123.5 |
| C7-S8-C9 | 99.5 |
| C3-Si10-C11 | 108.1 |
| C3-Si10-C12 | 108.5 |
| C3-Si10-C13 | 107.5 |
| C11-Si10-C12 | 110.9 |
| C11-Si10-C13 | 111.1 |

C=C[C@H](OC/C=C/SC)c1ccc(Cl)cc1:

| bond | length (Å) |
| --- | --- |
| C1=C2 | 1.330 |
| C2-C3 | 1.500 |
| C3-O4 | 1.415 |
| O4-C5 | 1.424 |
| C5-C6 | 1.496 |
| C6=C7 | 1.336 |
| C7-S8 | 1.747 |
| S8-C9 | 1.802 |
| C3-C10 | 1.516 |
| C10:C11 | 1.390 |
| C11:C12 | 1.393 |
| C12:C13 | 1.386 |
| C13-Cl14 | 1.732 |
| C13:C15 | 1.391 |
| C15:C16 | 1.387 |
| C16:C10 | 1.395 |

| angle | value (degrees) |
| --- | --- |
| C1-C2-C3 | 124.8 |
| C2-C3-O4 | 108.4 |
| C2-C3-C10 | 110.5 |
| O4-C3-C10 | 112.0 |
| C3-O4-C5 | 114.0 |
| O4-C5-C6 | 113.1 |
| C5-C6-C7 | 121.8 |
| C6-C7-S8 | 124.4 |
| C7-S8-C9 | 99.6 |
| C3-C10-C11 | 120.9 |
| C3-C10-C16 | 119.9 |
| C11-C10-C16 | 119.1 |
| C10-C11-C12 | 120.9 |
| C11-C12-C13 | 118.9 |